# Effects of one substituent, calculated (gas phase, 298.15 K, machine-learned potential, ±2 kJ/mol)

## Bond dissociation enthalpy

substituent	molecule	product	bond dissociation enthalpy (kJ/mol)
H	CC(=O)NC1CCNC1	CC(=O)NC1[CH]NCC1 + [H]	377.1
ethyl	CCN1CCC(NC(C)=O)C1	CCN1[CH]C(NC(C)=O)CC1 + [H]	377.9
cyclopropyl	CC(=O)NC1CCN(C2CC2)C1	CC(=O)NC1[CH]N(C2CC2)CC1 + [H]	378.8
acetyl	CC(=O)NC1CCN(C(C)=O)C1	CC(=O)NC1[CH]N(C(C)=O)CC1 + [H]	379.0
benzyl	CC(=O)NC1CCN(Cc2ccccc2)C1	CC(=O)NC1[CH]N(Cc2ccccc2)CC1 + [H]	379.0
methylthio	CSN1CCC(NC(C)=O)C1	CSN1[CH]C(NC(C)=O)CC1 + [H]	380.8
methyl	CC(=O)NC1CCN(C)C1	CC(=O)NC1[CH]N(C)CC1 + [H]	381.7
methoxycarbonyl	COC(=O)N1CCC(NC(C)=O)C1	COC(=O)N1[CH]C(NC(C)=O)CC1 + [H]	385.0
nitro	CC(=O)NC1CCN([N+](=O)[O-])C1	CC(=O)NC1[CH]N([N+](=O)[O-])CC1 + [H]	385.9
carboxy	CC(=O)NC1CCN(C(=O)O)C1	CC(=O)NC1[CH]N(C(=O)O)CC1 + [H]	387.2
cyano	CC(=O)NC1CCN(C#N)C1	CC(=O)NC1[CH]N(C#N)CC1 + [H]	388.2
carbamoyl	CC(=O)NC1CCN(C(N)=O)C1	CC(=O)NC1[CH]N(C(N)=O)CC1 + [H]	388.6

substituent	molecule	product	bond dissociation enthalpy (kJ/mol)
tert-butyl	CC(=O)Oc1cc(C(C)(C)C)no1	CC(=O)Oc1[c]c(C(C)(C)C)no1 + [H]	508.0
phenyl	CC(=O)Oc1cc(-c2ccccc2)no1	CC(=O)Oc1[c]c(-c2ccccc2)no1 + [H]	508.2
cyclopropyl	CC(=O)Oc1cc(C2CC2)no1	CC(=O)Oc1[c]c(C2CC2)no1 + [H]	508.4
benzyl	CC(=O)Oc1cc(Cc2ccccc2)no1	CC(=O)Oc1[c]c(Cc2ccccc2)no1 + [H]	511.4
methylthio	CSc1cc(OC(C)=O)on1	CSc1[c]c(OC(C)=O)on1 + [H]	512.7
mercapto	CC(=O)Oc1cc(S)no1	CC(=O)Oc1[c]c(S)no1 + [H]	512.8
trifluoromethyl	CC(=O)Oc1cc(C(F)(F)F)no1	CC(=O)Oc1[c]c(C(F)(F)F)no1 + [H]	515.9
fluoro	CC(=O)Oc1cc(F)no1	CC(=O)Oc1[c]c(F)no1 + [H]	516.7
cyano	CC(=O)Oc1cc(C#N)no1	CC(=O)Oc1[c]c(C#N)no1 + [H]	516.7
carbamoyl	CC(=O)Oc1cc(C(N)=O)no1	CC(=O)Oc1[c]c(C(N)=O)no1 + [H]	518.4
carboxy	CC(=O)Oc1cc(C(=O)O)no1	CC(=O)Oc1[c]c(C(=O)O)no1 + [H]	518.6
methylsulfonyl	CC(=O)Oc1cc(S(C)(=O)=O)no1	CC(=O)Oc1[c]c(S(C)(=O)=O)no1 + [H]	518.7

## Proton affinity

substituent	molecule	product	proton affinity (kJ/mol)
nitro	CCc1cc([N+](=O)[O-])on1	CCc1cc([N+](=O)[O-])o[nH+]1	814.1
cyano	CCc1cc(C#N)on1	CCc1cc(C#N)o[nH+]1	822.7
methylsulfonyl	CCc1cc(S(C)(=O)=O)on1	CCc1cc(S(C)(=O)=O)o[nH+]1	846.6
carbamoyl	CCc1cc(C(N)=O)on1	CCc1cc(C(N)=O)o[nH+]1	860.5
acetyl	CCc1cc(C(C)=O)on1	CCc1cc(C(C)=O)o[nH+]1	862.5
chloro	CCc1cc(Cl)on1	CCc1cc(Cl)o[nH+]1	863.3
propynyl	CC#Cc1cc(CC)no1	CC#Cc1cc(CC)[nH+]o1	898.9
allyl	C=CCc1cc(CC)no1	C=CCc1cc(CC)[nH+]o1	903.3
ethyl	CCc1cc(CC)on1	CCc1cc(CC)o[nH+]1	904.1
acetamido	CCc1cc(NC(C)=O)on1	CCc1cc(NC(C)=O)o[nH+]1	906.7
isopropyl	CCc1cc(C(C)C)on1	CCc1cc(C(C)C)o[nH+]1	906.8
2-hydroxyethyl	CCc1cc(CCO)on1	CCc1cc(CCO)o[nH+]1	908.2